Bond dissociation enthalpies of CS(=O)(=O)c1cc2cccc(O)c2[nH]1, calculated (gas phase, 298.15 K, ±0.6 kcal/mol):

bond	radicals formed	bond dissociation enthalpy (kcal/mol)
C-H	CS(=O)(=O)c1[c]c2cccc(O)c2[nH]1 + [H] (hydrogen atom)	121.2
C-H	CS(=O)(=O)c1cc2[c]ccc(O)c2[nH]1 + [H] (hydrogen atom)	114.5
C-H	CS(=O)(=O)c1cc2cc[c]c(O)c2[nH]1 + [H] (hydrogen atom)	114.0
C-H	CS(=O)(=O)c1cc2c[c]cc(O)c2[nH]1 + [H] (hydrogen atom)	113.2
C-O	CS(=O)(=O)c1cc2ccc[c]c2[nH]1 + [OH] (hydroxyl radical)	112.4
C-H	[CH2]S(=O)(=O)c1cc2cccc(O)c2[nH]1 + [H] (hydrogen atom)	103.7
N-H	CS(=O)(=O)C1=Cc2cccc(O)c2[N]1 + [H] (hydrogen atom)	89.2
C-S	C[S](=O)=O + Oc1cccc2c[c][nH]c12	88.8
O-H	CS(=O)(=O)c1cc2cccc([O])c2[nH]1 + [H] (hydrogen atom)	81.5
C-S	[CH3] (methyl radical) + O=[S](=O)c1cc2cccc(O)c2[nH]1	72.5